Vibrations, computed (gas phase, harmonic)

O/N=C\N([C@@H]1CN1)[C@@]1(B(O)O)OCC[C@@H]1F, C7H13BFN3O4

Harmonic vibrations (cm^-1): 32, 60, 70, 95, 110, 118, 145, 146, 175, 192, 223, 261, 266, 312, 341, 378, 409, 439, 462, 495, 511, 541, 561, 612, 646, 665, 691, 782, 813, 838, 866, 889, 910, 923, 929, 934, 949, 973, 990, 994, 1028, 1033, 1059, 1075, 1110, 1129, 1135, 1142, 1189, 1218, 1240, 1247, 1262, 1277, 1318, 1334, 1339, 1359, 1371, 1393, 1396, 1413, 1426, 1469, 1489, 1507, 1532, 1714, 3031, 3088, 3118, 3132, 3133, 3145, 3182, 3211, 3231, 3532, 3790, 3848, 3855
Zero-point energy: 600 kJ/mol
Entropy at 298.15 K (vibrations below 60 cm^-1 counted as 60): 524.8 J/(mol K)
Rotational constants (GHz): 0.744, 0.480, 0.393

O/N=C/N(C[C@@H]1CCCc2nncnc2N1)c1ncccn1, C13H16N8O

Harmonic vibrations (cm^-1): 23, 32, 49, 69, 81, 106, 123, 132, 157, 173, 198, 235, 262, 311, 318, 329, 350, 367, 375, 397, 410, 411, 432, 453, 492, 528, 562, 596, 605, 621, 644, 648, 691, 708, 738, 802, 805, 816, 830, 850, 901, 906, 935, 971, 976, 978, 997, 1004, 1006, 1011, 1012, 1046, 1065, 1092, 1102, 1105, 1114, 1128, 1172, 1191, 1198, 1221, 1237, 1258, 1272, 1284, 1285, 1303, 1323, 1335, 1361, 1365, 1376, 1388, 1402, 1406, 1412, 1421, 1452, 1468, 1476, 1485, 1489, 1494, 1504, 1508, 1516, 1582, 1606, 1612, 1638, 1694, 3026, 3030, 3043, 3050, 3074, 3084, 3098, 3108, 3143, 3180, 3186, 3195, 3214, 3234, 3501, 3853
Zero-point energy: 801 kJ/mol
Entropy at 298.15 K (vibrations below 60 cm^-1 counted as 60): 579.7 J/(mol K)
Rotational constants (GHz): 0.365, 0.217, 0.166